**Geometry (computed, isolated molecules, Å, at the energy minimum)**

35
C15H17NO2
O 3.075 -2.222 -2.440
C -0.794 1.390 1.330
C -3.697 0.093 -0.435
C 0.724 -1.003 0.019
H -4.236 2.044 1.528
O -1.961 0.609 1.062
C -3.588 3.572 0.236
C -2.797 1.209 0.091
H 3.578 -0.537 1.771
H -4.192 4.346 0.687
C -2.918 -0.923 -1.140
H 5.014 -1.484 -2.499
C 4.468 -2.426 -2.572
C -3.614 2.318 0.683
H 4.616 -2.854 -3.558
H -2.191 1.602 -0.735
C 3.477 -1.334 -0.210
H -0.349 -0.924 0.114
H -0.178 1.432 0.426
H -4.443 0.501 -1.115
C 1.548 -0.612 1.084
C 2.641 -1.694 -1.265
H -0.325 1.085 3.458
N -2.279 -1.696 -1.716
C 2.922 -0.808 0.953
H -2.960 3.854 -0.599
H 0.614 -1.850 -1.948
H 1.530 -0.343 3.236
H 4.839 -3.118 -1.815
H 4.546 -1.461 -0.276
C 1.259 -1.535 -1.140
H -4.214 -0.372 0.404
H -1.096 2.409 1.590
C -0.030 0.786 2.461
C 1.010 -0.050 2.330
SMILES: C=C[C@H](CC#N)OC/C=C\c1ccc(OC)cc1

31
C14H15NO
C 1.452 -1.738 2.422
C -1.786 2.217 -1.896
H 4.020 -1.966 1.198
H 1.836 -2.741 2.607
H -2.348 -0.187 0.427
H 1.459 -0.296 0.834
H 5.097 0.201 0.797
H 3.436 0.997 0.642
C -0.140 -0.980 -1.024
C -2.525 0.673 -0.205
O 1.554 -2.236 0.120
C -2.958 2.947 -1.749
C 1.166 -1.693 -1.144
C -0.010 -1.768 2.447
C -3.694 1.406 -0.056
C -3.918 2.542 -0.829
C 4.021 0.102 0.813
H 1.944 -1.026 -1.529
H -1.038 2.535 -2.612
H 1.810 -1.080 3.212
H -4.427 1.096 0.676
N -1.165 -1.749 2.430
C -0.312 0.312 -1.321
H -0.959 -1.565 -0.621
H -4.828 3.112 -0.706
C -1.559 1.065 -1.139
C 3.431 -1.070 1.038
H -3.121 3.833 -2.347
H 0.523 0.865 -1.743
H 1.092 -2.555 -1.804
C 1.945 -1.250 1.060
SMILES: C=C[C@H](CC#N)OC/C=C/c1ccccc1

31
C14H15NO
N 4.204 -2.143 -0.362
H 3.945 0.965 -0.857
H 0.753 -2.422 -1.995
C 0.398 2.117 0.673
H 0.308 -0.233 -3.155
H -0.687 -3.029 -0.233
H 0.054 3.130 0.826
H 1.372 -0.251 0.230
C -2.349 -0.308 2.365
H -0.303 0.464 -1.647
H -3.765 1.308 2.335
C 0.126 -1.652 -1.561
C -0.697 -1.996 -0.561
H -2.325 -0.375 3.443
O 1.732 0.110 -1.776
C 3.863 -1.041 -0.278
C -2.414 -0.158 -0.409
C 1.412 1.846 -0.147
C 3.406 0.341 -0.144
H -0.943 -1.904 2.087
H -0.119 1.330 1.208
C 0.386 -0.268 -2.070
C -1.576 -1.092 0.204
H 3.634 0.693 0.861
C -3.158 0.638 1.743
H -3.838 1.420 -0.137
C 1.909 0.457 -0.411
H -2.469 -0.120 -1.488
C -1.572 -1.170 1.601
C -3.195 0.703 0.354
H 1.907 2.639 -0.698
SMILES: C=C[C@H](CC#N)OC/C=C\c1ccccc1

23
C8H11BrO3
O 0.346 0.630 -1.018
H 2.768 0.071 0.175
C -2.194 1.796 1.180
O -1.592 -1.826 -1.105
C -0.259 1.781 -0.449
H 2.725 0.413 2.602
H 0.345 2.175 0.371
C -0.487 -2.066 -1.518
H 1.573 -1.527 -1.616
Br -1.283 2.710 2.560
H -3.209 1.552 1.450
H 0.909 0.068 2.618
C 0.802 -1.656 -0.859
C -1.653 1.486 0.008
H -0.230 -0.503 0.616
H -2.277 0.937 -0.689
H -0.278 2.520 -1.250
C 1.847 -0.039 0.738
H 1.110 -2.475 -0.206
C 0.625 -0.385 -0.056
H -1.144 -3.032 -2.970
O -0.272 -2.785 -2.637
C 1.829 0.156 2.055
SMILES: C=C[C@H](CC(=O)O)OC/C=C\Br